## Effects of one substituent (calculated, gas phase, 298.15 K, from a machine-learned potential, ±0.5 kcal/mol)

### Bond dissociation enthalpy

substituent: molecule, product, bond dissociation enthalpy (kcal/mol)
hydroxymethyl: N#Cc1cccc(NC(=O)CCO)c1, N#Cc1c[c]cc(NC(=O)CCO)c1 + [H], 113.2
amino: N#Cc1cccc(NC(=O)CN)c1, N#Cc1c[c]cc(NC(=O)CN)c1 + [H], 113.2
cyclopropyl: N#Cc1cccc(NC(=O)CC2CC2)c1, N#Cc1c[c]cc(NC(=O)CC2CC2)c1 + [H], 113.2
methyl: CCC(=O)Nc1cccc(C#N)c1, CCC(=O)Nc1c[c]cc(C#N)c1 + [H], 113.2
methoxycarbonyl: COC(=O)CC(=O)Nc1cccc(C#N)c1, COC(=O)CC(=O)Nc1c[c]cc(C#N)c1 + [H], 113.3
vinyl: C=CCC(=O)Nc1cccc(C#N)c1, C=CCC(=O)Nc1c[c]cc(C#N)c1 + [H], 113.3
hydroxy: N#Cc1cccc(NC(=O)CO)c1, N#Cc1c[c]cc(NC(=O)CO)c1 + [H], 113.3
formyl: N#Cc1cccc(NC(=O)CC=O)c1, N#Cc1c[c]cc(NC(=O)CC=O)c1 + [H], 113.3
ethyl: CCCC(=O)Nc1cccc(C#N)c1, CCCC(=O)Nc1c[c]cc(C#N)c1 + [H], 113.3
methoxy: COCC(=O)Nc1cccc(C#N)c1, COCC(=O)Nc1c[c]cc(C#N)c1 + [H], 113.3
acetoxy: CC(=O)OCC(=O)Nc1cccc(C#N)c1, CC(=O)OCC(=O)Nc1c[c]cc(C#N)c1 + [H], 113.3
H: CC(=O)Nc1cccc(C#N)c1, CC(=O)Nc1c[c]cc(C#N)c1 + [H], 113.3
methylthio: CSCC(=O)Nc1cccc(C#N)c1, CSCC(=O)Nc1c[c]cc(C#N)c1 + [H], 113.3
bromo: N#Cc1cccc(NC(=O)CBr)c1, N#Cc1c[c]cc(NC(=O)CBr)c1 + [H], 113.3
ethynyl: C#CCC(=O)Nc1cccc(C#N)c1, C#CCC(=O)Nc1c[c]cc(C#N)c1 + [H], 113.3
trifluoromethyl: N#Cc1cccc(NC(=O)CC(F)(F)F)c1, N#Cc1c[c]cc(NC(=O)CC(F)(F)F)c1 + [H], 113.4
chloro: N#Cc1cccc(NC(=O)CCl)c1, N#Cc1c[c]cc(NC(=O)CCl)c1 + [H], 113.4
fluoro: N#Cc1cccc(NC(=O)CF)c1, N#Cc1c[c]cc(NC(=O)CF)c1 + [H], 113.4
nitro: N#Cc1cccc(NC(=O)C[N+](=O)[O-])c1, N#Cc1c[c]cc(NC(=O)C[N+](=O)[O-])c1 + [H], 113.5
cyano: N#CCC(=O)Nc1cccc(C#N)c1, N#CCC(=O)Nc1c[c]cc(C#N)c1 + [H], 113.6

amino: COC(=S)CN, C[O] + NC[C]=S, 94.1
trifluoromethoxy: COC(=S)COC(F)(F)F, C[O] + FC(F)(F)OC[C]=S, 94.4
silyl: COC(=S)C[SiH3], C[O] + [SiH3]C[C]=S, 94.6
carboxymethyl: COC(=S)CCC(=O)O, C[O] + O=C(O)CC[C]=S, 94.9
methyl: CCC(=S)OC, CC[C]=S + C[O], 94.9
trifluoromethyl: COC(=S)CC(F)(F)F, C[O] + FC(F)(F)C[C]=S, 95.0
vinyl: C=CCC(=S)OC, C=CC[C]=S + C[O], 95.3
H: COC(C)=S, C[O] + C[C]=S, 95.7
ethyl: CCCC(=S)OC, CCC[C]=S + C[O], 95.7
cyclobutyl: COC(=S)CC1CCC1, C[O] + S=[C]CC1CCC1, 95.8
methylsulfonyl: COC(=S)CS(C)(=O)=O, C[O] + CS(=O)(=O)C[C]=S, 95.9
cyclopropyl: COC(=S)CC1CC1, C[O] + S=[C]CC1CC1, 96.1
bromo: COC(=S)CBr, C[O] + S=[C]CBr, 96.2
hydroxymethyl: COC(=S)CCO, C[O] + OCC[C]=S, 96.2
allyl: C=CCCC(=S)OC, C=CCC[C]=S + C[O], 96.3
propynyl: CC#CCC(=S)OC, CC#CC[C]=S + C[O], 96.3
2-oxopropyl: COC(=S)CCC(C)=O, C[O] + CC(=O)CC[C]=S, 96.4
2-hydroxyethyl: COC(=S)CCCO, C[O] + OCCC[C]=S, 96.5
4-chlorophenyl: COC(=S)Cc1ccc(Cl)cc1, C[O] + S=[C]Cc1ccc(Cl)cc1, 96.8
4-pyridyl: COC(=S)Cc1ccncc1, C[O] + S=[C]Cc1ccncc1, 96.9

### Deprotonation enthalpy

substituent: molecule, product, deprotonation enthalpy (kcal/mol)
formyl: CC(=O)NCNC(=O)C(N)C=O, CC(=O)NCNC(=O)[C-](N)C=O, 336.4
acetyl: CC(=O)NCNC(=O)C(N)C(C)=O, CC(=O)NCNC(=O)[C-](N)C(C)=O, 337.5
cyano: CC(=O)NCNC(=O)C(N)C#N, CC(=O)NCNC(=O)[C-](N)C#N, 338.7
methoxycarbonyl: COC(=O)C(N)C(=O)NCNC(C)=O, COC(=O)[C-](N)C(=O)NCNC(C)=O, 340.4
methylsulfonyl: CC(=O)NCNC(=O)C(N)S(C)(=O)=O, CC(=O)NCNC(=O)[C-](N)S(C)(=O)=O, 342.4
ethynyl: C#CC(N)C(=O)NCNC(C)=O, C#C[C-](N)C(=O)NCNC(C)=O, 349.7
phenyl: CC(=O)NCNC(=O)C(N)c1ccccc1, CC(=O)NCNC(=O)[C-](N)c1ccccc1, 350.5
methylthio: CSC(N)C(=O)NCNC(C)=O, CS[C-](N)C(=O)NCNC(C)=O, 356.8
mercapto: CC(=O)NCNC(=O)C(N)S, CC(=O)NCNC(=O)[C-](N)S, 357.3
acetamido: CC(=O)NCNC(=O)C(N)NC(C)=O, CC(=O)NCNC(=O)[C-](N)NC(C)=O, 359.1
bromo: CC(=O)NCNC(=O)C(N)Br, CC(=O)NCNC(=O)[C-](N)Br, 360.6
acetoxy: CC(=O)NCNC(=O)C(N)OC(C)=O, CC(=O)NCNC(=O)[C-](N)OC(C)=O, 363.9
cyclopropyl: CC(=O)NCNC(=O)C(N)C1CC1, CC(=O)NCNC(=O)[C-](N)C1CC1, 366.6
H: CC(=O)NCNC(=O)CN, CC(=O)NCNC(=O)[CH-]N, 366.7
ethyl: CCC(N)C(=O)NCNC(C)=O, CC[C-](N)C(=O)NCNC(C)=O, 367.0
aminomethyl: CC(=O)NCNC(=O)C(N)CN, CC(=O)NCNC(=O)[C-](N)CN, 367.0
hydroxy: CC(=O)NCNC(=O)C(N)O, CC(=O)NCNC(=O)[C-](N)O, 367.9
methyl: CC(=O)NCNC(=O)C(C)N, CC(=O)NCNC(=O)[C-](C)N, 368.5
fluoro: CC(=O)NCNC(=O)C(N)F, CC(=O)NCNC(=O)[C-](N)F, 368.8
amino: CC(=O)NCNC(=O)C(N)N, CC(=O)NCNC(=O)[C-](N)N, 368.9